Computed conformers (gas phase, atoms numbered as in the SMILES, hydrogens last, from a machine-learned potential, ±0.1 kcal/mol):

CCC(C)(C)[C@H]1CCCC[C@H]2CCCCC[C@]21C(C)C

| conformer | shape | relative energy (kcal/mol) |
| --- | --- | --- |
| 1 | C1-C2-C3-C4 67°; C2-C3-C6-C7 68°; C16-C17-C18-C19 -53° | 0.00 |
| 2 | C1-C2-C3-C4 65°; C2-C3-C6-C7 -180°; C16-C17-C18-C19 -54° | 0.34 |
| 3 | C1-C2-C3-C4 51°; C2-C3-C6-C7 -180°; C16-C17-C18-C19 2° | 3.26 |
| 4 | C1-C2-C3-C4 165°; C2-C3-C6-C7 72°; C16-C17-C18-C19 -2° | 5.10 |
| 5 | C1-C2-C3-C4 165°; C2-C3-C6-C7 72°; C16-C17-C18-C19 167° | 5.81 |

CCC(C)(C)[C@H]1CCCC[C@@H]2CCCCC[C@@]21C(C)C

| conformer | shape | relative energy (kcal/mol) |
| --- | --- | --- |
| 1 | C1-C2-C3-C4 163°; C2-C3-C6-C7 150°; C16-C17-C18-C19 166° | 0.00 |
| 2 | C1-C2-C3-C4 170°; C2-C3-C6-C7 123°; C16-C17-C18-C19 164° | 0.10 |
| 3 | C1-C2-C3-C4 -72°; C2-C3-C6-C7 65°; C16-C17-C18-C19 156° | 3.15 |
| 4 | C1-C2-C3-C4 58°; C2-C3-C6-C7 76°; C16-C17-C18-C19 152° | 3.50 |
| 5 | C1-C2-C3-C4 175°; C2-C3-C6-C7 96°; C16-C17-C18-C19 151° | 4.73 |

CCC(C)(C)CNc1cc(F)c([N+](=O)[O-])cc1Sc1nccs1

| conformer | shape | relative energy (kcal/mol) |
| --- | --- | --- |
| 1 | C1-C2-C3-C4 52°; C2-C3-C6-N7 -66°; C3-C6-N7-C8 157°; C6-N7-C8-C9 3°; C10-C12-N13-O14 -176° | 0.00 |
| 2 | C1-C2-C3-C4 68°; C2-C3-C6-N7 -59°; C3-C6-N7-C8 -171°; C6-N7-C8-C9 1°; C10-C12-N13-O14 -170°; hydrogen bond N7-H···N20 2.23 Å | 0.17 |
| 3 | C1-C2-C3-C4 -167°; C2-C3-C6-N7 67°; C3-C6-N7-C8 -101°; C6-N7-C8-C9 -4°; C10-C12-N13-O14 -173° | 0.26 |
| 4 | C1-C2-C3-C4 55°; C2-C3-C6-N7 176°; C3-C6-N7-C8 164°; C6-N7-C8-C9 -1°; C10-C12-N13-O14 175° | 0.62 |
| 5 | C1-C2-C3-C4 -64°; C2-C3-C6-N7 -55°; C3-C6-N7-C8 104°; C6-N7-C8-C9 -1°; C10-C12-N13-O14 4° | 1.44 |

CCC(C)(C)COC(=O)[C@H]1CC[C@H](Cl)S[C@H]1/N=C\c1cnn[nH]1

| conformer | shape | relative energy (kcal/mol) |
| --- | --- | --- |
| 1 | C1-C2-C3-C4 174°; C2-C3-C6-O7 -61°; C3-C6-O7-C8 112°; C6-O7-C8-O9 5°; O7-C8-C10-C11 11°; C8 on C10 equatorial; Cl14 on C13 equatorial; N17 on C16 axial; hydrogen bond N23-H···O9 1.86 Å | 0.00 |
| 2 | C1-C2-C3-C4 -63°; C2-C3-C6-O7 -59°; C3-C6-O7-C8 -106°; C6-O7-C8-O9 2°; O7-C8-C10-C11 -174°; C8 on C10 equatorial; Cl14 on C13 equatorial; N17 on C16 axial | 2.99 |
| 3 | C1-C2-C3-C4 57°; C2-C3-C6-O7 -62°; C3-C6-O7-C8 -105°; C6-O7-C8-O9 -2°; O7-C8-C10-C11 34°; C8 on C10 equatorial; Cl14 on C13 equatorial; N17 on C16 axial | 4.84 |
| 4 | C1-C2-C3-C4 179°; C2-C3-C6-O7 72°; C3-C6-O7-C8 180°; C6-O7-C8-O9 -1°; O7-C8-C10-C11 36°; C8 on C10 equatorial; Cl14 on C13 equatorial; N17 on C16 axial | 5.25 |
| 5 | C1-C2-C3-C4 -66°; C2-C3-C6-O7 -62°; C3-C6-O7-C8 -106°; C6-O7-C8-O9 -3°; O7-C8-C10-C11 40°; C8 on C10 equatorial; Cl14 on C13 equatorial; N17 on C16 axial | 5.59 |

CCC(C)(C)COC(=O)[C@H]1CC[C@H](Cl)S[C@@H]1/N=C\c1cnn[nH]1

| conformer | shape | relative energy (kcal/mol) |
| --- | --- | --- |
| 1 | C1-C2-C3-C4 58°; C2-C3-C6-O7 -63°; C3-C6-O7-C8 -167°; C6-O7-C8-O9 -4°; O7-C8-C10-C11 -167°; C8 on C10 axial; Cl14 on C13 axial; N17 on C16 axial | 0.00 |
| 2 | C1-C2-C3-C4 57°; C2-C3-C6-O7 179°; C3-C6-O7-C8 -106°; C6-O7-C8-O9 -2°; O7-C8-C10-C11 102°; hydrogen bond N23-H···O9 1.87 Å | 0.50 |
| 3 | C1-C2-C3-C4 174°; C2-C3-C6-O7 56°; C3-C6-O7-C8 179°; C6-O7-C8-O9 0°; O7-C8-C10-C11 27°; C8 on C10 axial; Cl14 on C13 axial; N17 on C16 axial | 0.96 |
| 4 | C1-C2-C3-C4 -61°; C2-C3-C6-O7 176°; C3-C6-O7-C8 172°; C6-O7-C8-O9 0°; O7-C8-C10-C11 91° | 3.46 |
| 5 | C1-C2-C3-C4 -179°; C2-C3-C6-O7 -177°; C3-C6-O7-C8 106°; C6-O7-C8-O9 1°; O7-C8-C10-C11 96° | 3.63 |

CCC(C)(C)N(CC[C@]1(C#C[Si](C)(C)C)CS[C@H](NN)N1)C(C)=O

| conformer | shape | relative energy (kcal/mol) |
| --- | --- | --- |
| 1 | C1-C2-C3-C4 53°; C2-C3-N6-C7 -26°; C3-N6-C7-C8 -79°; N6-C7-C8-C9 -170°; C7-C8-C9-C10 61° | 0.00 |
| 2 | C1-C2-C3-C4 167°; C2-C3-N6-C7 -136°; C3-N6-C7-C8 -81°; N6-C7-C8-C9 -170°; C7-C8-C9-C10 62° | 0.70 |
| 3 | C1-C2-C3-C4 168°; C2-C3-N6-C7 -132°; C3-N6-C7-C8 -84°; N6-C7-C8-C9 175°; C7-C8-C9-C10 -62° | 2.32 |
| 4 | C1-C2-C3-C4 -46°; C2-C3-N6-C7 -101°; C3-N6-C7-C8 84°; N6-C7-C8-C9 179°; C7-C8-C9-C10 -58° | 5.33 |
| 5 | C1-C2-C3-C4 -64°; C2-C3-N6-C7 -126°; C3-N6-C7-C8 -91°; N6-C7-C8-C9 177°; C7-C8-C9-C10 -68°; hydrogen bond N19-H···O24 2.11 Å | 5.60 |